Conformers (calculated, isolated molecules, atoms numbered as in the SMILES, hydrogens last, from a machine-learned potential, ±0.1 kcal/mol):

CS[C@H]1C[C@H](N(C)c2cc(C(C)=O)ccc2C=O)[C@@H]2CO[C@H]2C1

| conformer | shape | energy above the lowest (kcal/mol) |
| --- | --- | --- |
| 1 | C1-S2-C3-C4 172°; C4-C5-N6-C7 50°; C5-N6-C8-C9 -23°; C9-C10-C11-C12 -179°; C15-C16-C17-O18 -15°; S2 on C3 equatorial; N6 on C5 axial; C20 on C19 equatorial; O21 on C22 equatorial | 0.00 |
| 2 | C1-S2-C3-C4 70°; C4-C5-N6-C7 50°; C5-N6-C8-C9 -24°; C9-C10-C11-C12 -178°; C15-C16-C17-O18 -16°; S2 on C3 equatorial; N6 on C5 axial; C20 on C19 equatorial; O21 on C22 equatorial | 0.02 |
| 3 | C1-S2-C3-C4 169°; C4-C5-N6-C7 43°; C5-N6-C8-C9 -20°; C9-C10-C11-C12 -178°; C15-C16-C17-O18 175°; S2 on C3 equatorial; N6 on C5 axial; C20 on C19 equatorial; O21 on C22 equatorial | 0.74 |
| 4 | C1-S2-C3-C4 71°; C4-C5-N6-C7 51°; C5-N6-C8-C9 -26°; C9-C10-C11-C12 2°; C15-C16-C17-O18 -15°; S2 on C3 equatorial; N6 on C5 axial; C20 on C19 equatorial; O21 on C22 equatorial | 0.92 |
| 5 | C1-S2-C3-C4 73°; C4-C5-N6-C7 44°; C5-N6-C8-C9 -22°; C9-C10-C11-C12 3°; C15-C16-C17-O18 176°; S2 on C3 equatorial; N6 on C5 axial; C20 on C19 equatorial; O21 on C22 equatorial | 1.13 |

CS[C@H]1C[C@H]2OC[C@@H]2[C@@H](N(C)c2cc(C(C)=O)ccc2C=O)C1

| conformer | shape | energy above the lowest (kcal/mol) |
| --- | --- | --- |
| 1 | C1-S2-C3-C4 165°; C8-C9-N10-C11 46°; C9-N10-C12-C13 127°; C13-C14-C15-C16 -178°; C19-C20-C21-O22 173°; S2 on C3 equatorial; O6 on C5 equatorial; C7 on C8 equatorial; N10 on C9 equatorial | 0.00 |
| 2 | C1-S2-C3-C4 64°; C8-C9-N10-C11 179°; C9-N10-C12-C13 -84°; C13-C14-C15-C16 0°; C19-C20-C21-O22 16°; S2 on C3 equatorial; O6 on C5 equatorial; C7 on C8 equatorial; N10 on C9 equatorial | 0.34 |
| 3 | C1-S2-C3-C4 169°; C8-C9-N10-C11 -60°; C9-N10-C12-C13 57°; C13-C14-C15-C16 2°; C19-C20-C21-O22 1°; S2 on C3 equatorial; O6 on C5 equatorial; C7 on C8 equatorial; N10 on C9 equatorial | 0.94 |
| 4 | C1-S2-C3-C4 166°; C8-C9-N10-C11 51°; C9-N10-C12-C13 -17°; C13-C14-C15-C16 178°; C19-C20-C21-O22 -21°; S2 on C3 equatorial; O6 on C5 equatorial; C7 on C8 equatorial; N10 on C9 equatorial | 1.21 |
| 5 | C1-S2-C3-C4 63°; C8-C9-N10-C11 -60°; C9-N10-C12-C13 52°; C13-C14-C15-C16 1°; C19-C20-C21-O22 5°; S2 on C3 equatorial; O6 on C5 equatorial; C7 on C8 equatorial; N10 on C9 equatorial | 1.24 |